**Bond lengths and angles (calculated, gas phase, atoms numbered as in the SMILES, hydrogens last)**

CC(=O)[C@]1(C)SC[C@H]([C@H](C)CN)[C@@H]1NC(=O)c1cnns1:

bond: length (Å)
C1-C2: 1.506
C2=O3: 1.220
C2-C4: 1.525
C4-C5: 1.521
C4-S6: 1.825
S6-C7: 1.807
C7-C8: 1.528
C8-C9: 1.532
C9-C10: 1.527
C9-C11: 1.529
C11-N12: 1.464
C8-C13: 1.565
C13-N14: 1.448
N14-C15: 1.350
C15=O16: 1.222
C15-C17: 1.487
C17:C18: 1.373
C18:N19: 1.361
N19:N20: 1.293
N20:S21: 1.671
C13-C4: 1.550
S21:C17: 1.690

angle: value (degrees)
C1-C2-O3: 120.6
C1-C2-C4: 118.1
O3-C2-C4: 121.2
C2-C4-C5: 113.1
C2-C4-S6: 102.2
C2-C4-C13: 113.0
C5-C4-S6: 111.4
C5-C4-C13: 111.6
S6-C4-C13: 104.8
C4-S6-C7: 90.2
S6-C7-C8: 105.4
C7-C8-C9: 114.0
C7-C8-C13: 107.9
C9-C8-C13: 115.1

CC(=O)[C@]1(C)SC[C@H]([C@@H](C)CN)[C@H]1NC(=O)c1cnns1:

bond: length (Å)
C1-C2: 1.508
C2=O3: 1.211
C2-C4: 1.535
C4-C5: 1.522
C4-S6: 1.835
S6-C7: 1.824
C7-C8: 1.522
C8-C9: 1.536
C9-C10: 1.528
C9-C11: 1.528
C11-N12: 1.463
C8-C13: 1.533
C13-N14: 1.447
N14-C15: 1.355
C15=O16: 1.221
C15-C17: 1.485
C17:C18: 1.373
C18:N19: 1.361
N19:N20: 1.292
N20:S21: 1.672
C13-C4: 1.546
S21:C17: 1.690

angle: value (degrees)
C1-C2-O3: 121.4
C1-C2-C4: 118.8
O3-C2-C4: 119.9
C2-C4-C5: 110.1
C2-C4-S6: 108.1
C2-C4-C13: 111.3
C5-C4-S6: 110.0
C5-C4-C13: 113.2
S6-C4-C13: 103.9
C4-S6-C7: 95.1
S6-C7-C8: 105.8
C7-C8-C9: 116.6
C7-C8-C13: 103.5
C9-C8-C13: 112.7

CC(=O)[C@]1(C)SC[C@H]([C@@H](C)CN)[C@@H]1NC(=O)c1cnns1:

bond: length (Å)
C1-C2: 1.506
C2=O3: 1.220
C2-C4: 1.525
C4-C5: 1.522
C4-S6: 1.828
S6-C7: 1.810
C7-C8: 1.527
C8-C9: 1.539
C9-C10: 1.527
C9-C11: 1.528
C11-N12: 1.465
C8-C13: 1.567
C13-N14: 1.447
N14-C15: 1.350
C15=O16: 1.222
C15-C17: 1.487
C17:C18: 1.373
C18:N19: 1.362
N19:N20: 1.293
N20:S21: 1.672
C13-C4: 1.549
S21:C17: 1.690

angle: value (degrees)
C1-C2-O3: 120.4
C1-C2-C4: 118.1
O3-C2-C4: 121.5
C2-C4-C5: 112.7
C2-C4-S6: 102.2
C2-C4-C13: 114.0
C5-C4-S6: 111.0
C5-C4-C13: 111.5
S6-C4-C13: 104.7
C4-S6-C7: 90.6
S6-C7-C8: 104.8
C7-C8-C9: 116.1
C7-C8-C13: 107.5
C9-C8-C13: 114.9

CC(=O)[C@]1(/C=C\N(C)CF)CN(CN)C[C@@]1(O)S(C)(=O)=O:

bond: length (Å)
C1-C2: 1.503
C2=O3: 1.214
C2-C4: 1.547
C4-C5: 1.509
C5=C6: 1.331
C6-N7: 1.427
N7-C8: 1.459
N7-C9: 1.437
C9-F10: 1.376
C4-C11: 1.567
C11-N12: 1.459
N12-C13: 1.439
C13-N14: 1.476
N12-C15: 1.451
C15-C16: 1.542
C16-O17: 1.400
C16-S18: 1.822
S18-C19: 1.766
S18=O20: 1.434
S18=O21: 1.439
C16-C4: 1.588

angle: value (degrees)
C1-C2-O3: 120.7
C1-C2-C4: 118.7
O3-C2-C4: 120.3
C2-C4-C5: 112.8
C2-C4-C11: 111.6
C2-C4-C16: 107.0
C5-C4-C11: 108.4
C5-C4-C16: 114.5
C11-C4-C16: 102.1
C4-C5-C6: 126.2
C5-C6-N7: 123.5
C6-N7-C8: 111.3
C6-N7-C9: 111.8
C8-N7-C9: 109.8

CC(=O)[C@]1(/C=N/O)CNCSC1:

bond: length (Å)
C1-C2: 1.504
C2=O3: 1.211
C2-C4: 1.542
C4-C5: 1.503
C5=N6: 1.273
N6-O7: 1.399
C4-C8: 1.543
C8-N9: 1.451
N9-C10: 1.435
C10-S11: 1.832
S11-C12: 1.808
C12-C4: 1.530

angle: value (degrees)
C1-C2-O3: 121.9
C1-C2-C4: 117.6
O3-C2-C4: 120.5
C2-C4-C5: 106.1
C2-C4-C8: 109.8
C2-C4-C12: 111.2
C5-C4-C8: 107.6
C5-C4-C12: 111.6
C8-C4-C12: 110.4
C4-C5-N6: 120.7
C5-N6-O7: 110.7
C4-C8-N9: 115.4
C8-N9-C10: 113.5
N9-C10-S11: 115.2

CC(=O)[C@]1(/C=N\O)CNCSC1:

bond: length (Å)
C1-C2: 1.506
C2=O3: 1.209
C2-C4: 1.539
C4-C5: 1.506
C5=N6: 1.277
N6-O7: 1.405
C4-C8: 1.547
C8-N9: 1.453
N9-C10: 1.434
C10-S11: 1.831
S11-C12: 1.807
C12-C4: 1.544

angle: value (degrees)
C1-C2-O3: 121.8
C1-C2-C4: 117.8
O3-C2-C4: 120.3
C2-C4-C5: 112.1
C2-C4-C8: 109.2
C2-C4-C12: 105.4
C5-C4-C8: 111.3
C5-C4-C12: 109.4
C8-C4-C12: 109.2
C4-C5-N6: 127.3
C5-N6-O7: 111.3
C4-C8-N9: 115.1
C8-N9-C10: 113.5
N9-C10-S11: 115.0